## Electron affinities of radicals (computed, isolated molecules, 298.15 K, ±0.5 kcal/mol)

| radical | anion | electron affinity (kcal/mol) |
| --- | --- | --- |
| CN(C[NH])C(=O)CC(F)F | CN(C[NH-])C(=O)CC(F)F | 42.5 |
| CN(CN)C(=O)[CH]C(F)F | CN(CN)C(=O)[CH-]C(F)F | 57.9 |
| N#CC=C[CH]C(=O)O | N#CC=C[CH-]C(=O)O | 62.0 |
| N#CC=CCC([O])=O | N#CC=CCC(=O)[O-] | 92.0 |
| C=CC=C([O])CSC | C=CC=C([O-])CSC | 45.7 |